## Bond lengths and angles, computed (gas phase, atoms numbered as in the SMILES, hydrogens last)

### C1=C[C@@H](Cc2ccccc2)[C@H](c2cccs2)CC1

bond     length (Å)
C1=C2    1.335
C2-C3    1.504
C3-C4    1.537
C4-C5    1.503
C5:C6    1.394
C6:C7    1.392
C7:C8    1.389
C8:C9    1.392
C9:C10   1.389
C3-C11   1.535
C11-C12  1.498
C12:C13  1.367
C13:C14  1.424
C14:C15  1.364
C15:S16  1.714
C11-C17  1.531
C17-C18  1.523
C18-C1   1.500
C10:C5   1.397
S16:C12  1.726

angle      value (degrees)
C2-C1-C18  123.3
C1-C2-C3   124.0
C2-C3-C4   111.0
C2-C3-C11  111.0
C4-C3-C11  111.1
C3-C4-C5   112.7
C4-C5-C6   121.5
C4-C5-C10  120.0
C6-C5-C10  118.5
C5-C6-C7   120.9
C6-C7-C8   120.1
C7-C8-C9   119.6
C8-C9-C10  120.1
C9-C10-C5  120.9

### C1=C[C@@H](Cc2ccccc2)CCC1

bond     length (Å)
C1=C2    1.335
C2-C3    1.504
C3-C4    1.536
C4-C5    1.503
C5:C6    1.396
C6:C7    1.390
C7:C8    1.391
C8:C9    1.390
C9:C10   1.392
C3-C11   1.526
C11-C12  1.523
C12-C13  1.525
C13-C1   1.501
C10:C5   1.394

angle      value (degrees)
C2-C1-C13  123.3
C1-C2-C3   124.0
C2-C3-C4   110.2
C2-C3-C11  110.7
C4-C3-C11  112.0
C3-C4-C5   112.8
C4-C5-C6   120.2
C4-C5-C10  121.4
C6-C5-C10  118.4
C5-C6-C7   120.9
C6-C7-C8   120.1
C7-C8-C9   119.5
C8-C9-C10  120.1
C9-C10-C5  120.9

### C1=C[C@@H](c2ccccc2)[C@@H](c2ccncc2)CC1

bond     length (Å)
C1=C2    1.334
C2-C3    1.504
C3-C4    1.516
C4:C5    1.397
C5:C6    1.389
C6:C7    1.391
C7:C8    1.389
C8:C9    1.392
C3-C10   1.554
C10-C11  1.504
C11:C12  1.392
C12:C13  1.390
C13:N14  1.335
N14:C15  1.336
C15:C16  1.388
C10-C17  1.525
C17-C18  1.525
C18-C1   1.501
C9:C4    1.395
C16:C11  1.393

angle       value (degrees)
C2-C1-C18   123.6
C1-C2-C3    123.9
C2-C3-C4    112.3
C2-C3-C10   109.6
C4-C3-C10   113.3
C3-C4-C5    119.7
C3-C4-C9    121.9
C5-C4-C9    118.4
C4-C5-C6    121.0
C5-C6-C7    120.0
C6-C7-C8    119.5
C7-C8-C9    120.2
C8-C9-C4    120.8
C3-C10-C11  111.6

### C1=C[C@@H](c2ccco2)[C@@H](c2ccccc2)CC1

bond     length (Å)
C1=C2    1.334
C2-C3    1.506
C3-C4    1.492
C4:C5    1.359
C5:C6    1.433
C6:C7    1.355
C7:O8    1.358
C3-C9    1.552
C9-C10   1.507
C10:C11  1.395
C11:C12  1.390
C12:C13  1.390
C13:C14  1.390
C14:C15  1.391
C9-C16   1.525
C16-C17  1.524
C17-C1   1.500
O8:C4    1.364
C15:C10  1.395

angle      value (degrees)
C2-C1-C17  123.5
C1-C2-C3   123.7
C2-C3-C4   110.4
C2-C3-C9   110.5
C4-C3-C9   113.0
C3-C4-C5   133.5
C3-C4-O8   116.6
C5-C4-O8   109.9
C4-C5-C6   106.5
C5-C6-C7   105.9
C6-C7-O8   110.6
C7-O8-C4   107.1
C3-C9-C10  111.7
C3-C9-C16  109.6

### C1=C[C@@H](c2ccco2)[C@H](c2ccccc2)CC1

bond     length (Å)
C1=C2    1.334
C2-C3    1.510
C3-C4    1.489
C4:C5    1.357
C5:C6    1.433
C6:C7    1.354
C7:O8    1.362
C3-C9    1.542
C9-C10   1.507
C10:C11  1.396
C11:C12  1.390
C12:C13  1.391
C13:C14  1.390
C14:C15  1.391
C9-C16   1.528
C16-C17  1.524
C17-C1   1.500
O8:C4    1.365
C15:C10  1.394

angle      value (degrees)
C2-C1-C17  123.4
C1-C2-C3   123.6
C2-C3-C4   111.6
C2-C3-C9   111.1
C4-C3-C9   111.2
C3-C4-C5   133.2
C3-C4-O8   116.8
C5-C4-O8   110.0
C4-C5-C6   106.5
C5-C6-C7   105.9
C6-C7-O8   110.6
C7-O8-C4   106.9
C3-C9-C10  111.0
C3-C9-C16  109.4